# Reaction thermochemistry (computed, gas phase, 298.15 K, ±0.5 to 1 kcal/mol)

reaction: type | reaction enthalpy (kcal/mol) | Gibbs energy of reaction (kcal/mol)
- O=C1CC(CCl)CO1 → C=C1COC(=O)C1 + Cl: loss of hydrogen chloride | 14.7 | 3.8
- O=C1CC(CCl)CO1 + ClCl → O=C1CC(C(Cl)Cl)CO1 + Cl: chlorination of a saturated carbon | -26.5 | -26.0
- O=C1CC(CCl)CO1 + ClCl → O=C1CC(Cl)(CCl)CO1 + Cl: chlorination of a saturated carbon | -29.4 | -28.5
- O=C1CC(CCl)CO1 + C → CC1COC(=O)C1 + CCl: exchange of groups with methane | 3.7 | 2.4
- O=C1CC(CF)CO1 + ClCl → O=C1CC(C(F)Cl)CO1 + Cl: chlorination of a saturated carbon | -30.4 | -29.8
- O=C1CC(CF)CO1 + C → CC1COC(=O)C1 + CF: exchange of groups with methane | 5.1 | 3.9
- O=C1CC(CF)CO1 + ClCl → O=C1OCC(CF)C1Cl + Cl: chlorination of a saturated carbon | -25.3 | -24.8
- O=C1CC(CO)CO1 + ClCl → O=C1OCC(CO)C1Cl + Cl: chlorination of a saturated carbon | -25.8 | -25.3
- O=C1CC(CO)CO1 + C → CC1COC(=O)C1 + CO: exchange of groups with methane | 5.7 | 3.8
- O=C1CC(CO)CO1 + ClCl → O=C1CC(Cl)(CO)CO1 + Cl: chlorination of a saturated carbon | -31.0 | -30.0
- O=C1CC(CO)CO1 → O=CC1COC(=O)C1 + [H][H]: loss of hydrogen from the alcohol | 19.5 | 10.6
- O=C1CC(F)CO1 + ClCl → O=C1CC(F)(Cl)CO1 + Cl: chlorination of a saturated carbon | -29.3 | -28.6
- O=C1CC(F)CO1 + ClCl → O=C1OCC(F)C1Cl + Cl: chlorination of a saturated carbon | -23.9 | -23.4
- O=C1CC(O)CO1 → O=C1C=CCO1 + O: loss of water | 6.3 | -4.7
- O=C1CC(O)CO1 + ClCl → O=C1CC(O)C(Cl)O1 + Cl: chlorination of a saturated carbon | -31.6 | -30.7
- O=C1CC(O)CO1 + ClCl → O=C1OCC(O)C1Cl + Cl: chlorination of a saturated carbon | -25.7 | -24.8
- O=C1CC(O)CO1 → O=C1CC=CO1 + O: loss of water | 8.4 | -2.7
- O=C1CC(S)CO1 + ClCl → O=C1CC(S)(Cl)CO1 + Cl: chlorination of a saturated carbon | -27.6 | -26.8
- O=C1CC(S)CO1 + ClCl → O=C1CC(S)C(Cl)O1 + Cl: chlorination of a saturated carbon | -31.4 | -30.8
- O=C1CC(c2ccc(C(F)(F)F)cc2)CO1 + ClCl → O=C1CC(c2ccc(C(F)(F)F)cc2Cl)CO1 + Cl: chlorination of the aromatic ring | -28.5 | -27.3
- O=C1CC(c2ccc(C(F)(F)F)cc2)CO1 + ClCl → O=C1CC(c2ccc(C(F)(F)F)cc2)C(Cl)O1 + Cl: chlorination of a saturated carbon | -31.1 | -30.2
- O=C1CC(c2ccc(C(F)(F)F)cc2)CO1 + C → Cc1ccc(C2COC(=O)C2)cc1 + FC(F)F: exchange of groups with methane | 4.7 | 2.1
- O=C1CC(c2ccc(C(F)(F)F)cc2)CO1 + O[N+](=O)[O-] → O=C1CC(c2ccc(C(F)(F)F)c([N+](=O)[O-])c2)CO1 + O: nitration of the aromatic ring with nitric acid | -21.5 | -19.5
- O=C1CC(c2ccc(Cl)cc2)CO1 + ClCl → O=C1CC(c2ccc(Cl)cc2Cl)CO1 + Cl: chlorination of the aromatic ring | -28.7 | -27.7
- O=C1CC(c2ccc(Cl)cc2)CO1 + ClCl → O=C1CC(c2ccc(Cl)cc2)C(Cl)O1 + Cl: chlorination of a saturated carbon | -31.2 | -30.3
- O=C1CC(c2ccc(Cl)cc2)CO1 + ClCl → O=C1CC(c2ccc(Cl)c(Cl)c2)CO1 + Cl: chlorination of the aromatic ring | -27.0 | -26.3
- O=C1CC(c2ccc(Cl)cc2)CO1 + O[N+](=O)[O-] → O=C1CC(c2ccc(Cl)c([N+](=O)[O-])c2)CO1 + O: nitration of the aromatic ring with nitric acid | -22.7 | -20.9